**Bonds broken and formed (computed, isolated molecules, 298.15 K, bond dissociation enthalpies in kJ/mol, from a machine-learned potential, ±2 kJ/mol)**

NCc1cccc(C(F)F)c1 + chloromethane, CCl -> CCc1cccc(C(F)F)c1 + NCl: ΔH 74.8 kJ/mol
  broken: C-N in NCc1cccc(C(F)F)c1 306.9, C-Cl in chloromethane, CCl 349.7
  formed: C-C in CCc1cccc(C(F)F)c1 325.4, N-Cl in NCl 256.4